**Computed bond dissociation enthalpies (isolated molecules, 298.15 K, machine-learned potential, ±0.6 kcal/mol)**

Fc1cccc(-c2ccccc2)c1F:

{"bond": "C-F", "radicals_formed": "[F] + Fc1[c]cccc1-c1ccccc1", "bond_dissociation_enthalpy_kcal_per_mol": 124.6}
{"bond": "C-C", "radicals_formed": "Fc1[c]cccc1F + [c]1ccccc1", "bond_dissociation_enthalpy_kcal_per_mol": 119.2}
{"bond": "C-F", "radicals_formed": "Fc1[c]c(-c2ccccc2)ccc1 + [F]", "bond_dissociation_enthalpy_kcal_per_mol": 123.4}
{"bond": "C-H", "radicals_formed": "Fc1[c]ccc(-c2ccccc2)c1F + [H]", "bond_dissociation_enthalpy_kcal_per_mol": 115.5}
{"bond": "C-H", "radicals_formed": "Fc1c[c]cc(-c2ccccc2)c1F + [H]", "bond_dissociation_enthalpy_kcal_per_mol": 113.7}
{"bond": "C-H", "radicals_formed": "Fc1cc[c]c(-c2ccccc2)c1F + [H]", "bond_dissociation_enthalpy_kcal_per_mol": 113.6}
{"bond": "C-H", "radicals_formed": "Fc1cccc(-c2[c]cccc2)c1F + [H]", "bond_dissociation_enthalpy_kcal_per_mol": 112.7}
{"bond": "C-H", "radicals_formed": "Fc1cccc(-c2c[c]ccc2)c1F + [H]", "bond_dissociation_enthalpy_kcal_per_mol": 112.8}
{"bond": "C-H", "radicals_formed": "Fc1cccc(-c2cc[c]cc2)c1F + [H]", "bond_dissociation_enthalpy_kcal_per_mol": 113.0}

Fc1cccc(C2CC2)c1Br:

{"bond": "C-F", "radicals_formed": "[F] + Brc1[c]cccc1C1CC1", "bond_dissociation_enthalpy_kcal_per_mol": 125.3}
{"bond": "C-C", "radicals_formed": "Fc1ccc[c]c1Br + [CH]1CC1", "bond_dissociation_enthalpy_kcal_per_mol": 113.8}
{"bond": "C-Br", "radicals_formed": "Fc1[c]c(C2CC2)ccc1 + [Br]", "bond_dissociation_enthalpy_kcal_per_mol": 81.3}
{"bond": "C-H", "radicals_formed": "Fc1[c]ccc(C2CC2)c1Br + [H]", "bond_dissociation_enthalpy_kcal_per_mol": 115.3}
{"bond": "C-H", "radicals_formed": "Fc1c[c]cc(C2CC2)c1Br + [H]", "bond_dissociation_enthalpy_kcal_per_mol": 113.4}
{"bond": "C-H", "radicals_formed": "Fc1cc[c]c(C2CC2)c1Br + [H]", "bond_dissociation_enthalpy_kcal_per_mol": 112.8}
{"bond": "C-H", "radicals_formed": "Fc1cccc([C]2CC2)c1Br + [H]", "bond_dissociation_enthalpy_kcal_per_mol": 97.4}
{"bond": "C-H", "radicals_formed": "Fc1cccc(C2[CH]C2)c1Br + [H]", "bond_dissociation_enthalpy_kcal_per_mol": 109.2}

Fc1cccc(F)c1-c1ccccc1:

{"bond": "C-F", "radicals_formed": "[F] + Fc1ccc[c]c1-c1ccccc1", "bond_dissociation_enthalpy_kcal_per_mol": 124.8}
{"bond": "C-C", "radicals_formed": "Fc1[c]c(F)ccc1 + [c]1ccccc1", "bond_dissociation_enthalpy_kcal_per_mol": 120.6}
{"bond": "C-H", "radicals_formed": "Fc1[c]ccc(F)c1-c1ccccc1 + [H]", "bond_dissociation_enthalpy_kcal_per_mol": 115.9}
{"bond": "C-H", "radicals_formed": "Fc1c[c]cc(F)c1-c1ccccc1 + [H]", "bond_dissociation_enthalpy_kcal_per_mol": 113.6}
{"bond": "C-H", "radicals_formed": "Fc1cccc(F)c1-c1[c]cccc1 + [H]", "bond_dissociation_enthalpy_kcal_per_mol": 113.2}
{"bond": "C-H", "radicals_formed": "Fc1cccc(F)c1-c1c[c]ccc1 + [H]", "bond_dissociation_enthalpy_kcal_per_mol": 112.8}
{"bond": "C-H", "radicals_formed": "Fc1cccc(F)c1-c1cc[c]cc1 + [H]", "bond_dissociation_enthalpy_kcal_per_mol": 112.9}

N#Cc1c(N)cccc1C(N)=O:

{"bond": "C-C", "radicals_formed": "[C]#N + NC(=O)c1[c]c(N)ccc1", "bond_dissociation_enthalpy_kcal_per_mol": 133.5}
{"bond": "C-N", "radicals_formed": "N#Cc1[c]cccc1C(N)=O + [NH2]", "bond_dissociation_enthalpy_kcal_per_mol": 108.0}
{"bond": "C-C", "radicals_formed": "N#Cc1[c]cccc1N + N[C]=O", "bond_dissociation_enthalpy_kcal_per_mol": 100.2}
{"bond": "C-N", "radicals_formed": "N#Cc1c(N)cccc1[C]=O + [NH2]", "bond_dissociation_enthalpy_kcal_per_mol": 98.9}
{"bond": "N-H", "radicals_formed": "N#Cc1c([NH])cccc1C(N)=O + [H]", "bond_dissociation_enthalpy_kcal_per_mol": 93.8}
{"bond": "C-H", "radicals_formed": "N#Cc1c(N)[c]ccc1C(N)=O + [H]", "bond_dissociation_enthalpy_kcal_per_mol": 114.0}
{"bond": "C-H", "radicals_formed": "N#Cc1c(N)c[c]cc1C(N)=O + [H]", "bond_dissociation_enthalpy_kcal_per_mol": 112.8}
{"bond": "C-H", "radicals_formed": "N#Cc1c(C(N)=O)[c]ccc1N + [H]", "bond_dissociation_enthalpy_kcal_per_mol": 114.3}
{"bond": "N-H", "radicals_formed": "N#Cc1c(N)cccc1C([NH])=O + [H]", "bond_dissociation_enthalpy_kcal_per_mol": 112.0}

N#Cc1c(S)cccc1S:

{"bond": "C-C", "radicals_formed": "[C]#N + Sc1[c]c(S)ccc1", "bond_dissociation_enthalpy_kcal_per_mol": 134.9}
{"bond": "C-S", "radicals_formed": "N#Cc1[c]cccc1S + [SH]", "bond_dissociation_enthalpy_kcal_per_mol": 89.6}
{"bond": "S-H", "radicals_formed": "N#Cc1c([S])cccc1S + [H]", "bond_dissociation_enthalpy_kcal_per_mol": 83.1}
{"bond": "C-H", "radicals_formed": "N#Cc1c(S)[c]ccc1S + [H]", "bond_dissociation_enthalpy_kcal_per_mol": 114.6}
{"bond": "C-H", "radicals_formed": "N#Cc1c(S)c[c]cc1S + [H]", "bond_dissociation_enthalpy_kcal_per_mol": 113.0}

N#Cc1cccc(C(F)(F)F)c1C1CC1:

{"bond": "C-C", "radicals_formed": "[C]#N + FC(F)(F)c1ccc[c]c1C1CC1", "bond_dissociation_enthalpy_kcal_per_mol": 130.8}
{"bond": "C-C", "radicals_formed": "N#Cc1ccc[c]c1C1CC1 + F[C](F)F", "bond_dissociation_enthalpy_kcal_per_mol": 105.9}
{"bond": "C-F", "radicals_formed": "N#Cc1cccc([C](F)F)c1C1CC1 + [F]", "bond_dissociation_enthalpy_kcal_per_mol": 119.1}
{"bond": "C-C", "radicals_formed": "N#Cc1[c]c(C(F)(F)F)ccc1 + [CH]1CC1", "bond_dissociation_enthalpy_kcal_per_mol": 114.1}
{"bond": "C-H", "radicals_formed": "N#Cc1[c]ccc(C(F)(F)F)c1C1CC1 + [H]", "bond_dissociation_enthalpy_kcal_per_mol": 114.5}
{"bond": "C-H", "radicals_formed": "N#Cc1c[c]cc(C(F)(F)F)c1C1CC1 + [H]", "bond_dissociation_enthalpy_kcal_per_mol": 114.1}
{"bond": "C-H", "radicals_formed": "N#Cc1cc[c]c(C(F)(F)F)c1C1CC1 + [H]", "bond_dissociation_enthalpy_kcal_per_mol": 113.8}
{"bond": "C-H", "radicals_formed": "N#Cc1cccc(C(F)(F)F)c1[C]1CC1 + [H]", "bond_dissociation_enthalpy_kcal_per_mol": 94.3}
{"bond": "C-H", "radicals_formed": "N#Cc1cccc(C(F)(F)F)c1C1[CH]C1 + [H]", "bond_dissociation_enthalpy_kcal_per_mol": 108.8}

N#Cc1cccc(CO)c1Cl:

{"bond": "C-C", "radicals_formed": "[C]#N + OCc1ccc[c]c1Cl", "bond_dissociation_enthalpy_kcal_per_mol": 133.3}
{"bond": "C-C", "radicals_formed": "N#Cc1ccc[c]c1Cl + [CH2]O", "bond_dissociation_enthalpy_kcal_per_mol": 102.0}
{"bond": "C-O", "radicals_formed": "[CH2]c1cccc(C#N)c1Cl + [OH]", "bond_dissociation_enthalpy_kcal_per_mol": 81.9}
{"bond": "C-Cl", "radicals_formed": "N#Cc1[c]c(CO)ccc1 + [Cl]", "bond_dissociation_enthalpy_kcal_per_mol": 97.1}
{"bond": "C-H", "radicals_formed": "N#Cc1[c]ccc(CO)c1Cl + [H]", "bond_dissociation_enthalpy_kcal_per_mol": 114.8}
{"bond": "C-H", "radicals_formed": "N#Cc1c[c]cc(CO)c1Cl + [H]", "bond_dissociation_enthalpy_kcal_per_mol": 113.8}
{"bond": "C-H", "radicals_formed": "N#Cc1cc[c]c(CO)c1Cl + [H]", "bond_dissociation_enthalpy_kcal_per_mol": 113.7}
{"bond": "C-H", "radicals_formed": "N#Cc1cccc([CH]O)c1Cl + [H]", "bond_dissociation_enthalpy_kcal_per_mol": 82.8}
{"bond": "O-H", "radicals_formed": "N#Cc1cccc(C[O])c1Cl + [H]", "bond_dissociation_enthalpy_kcal_per_mol": 105.2}

NC(=O)c1c(F)cccc1C(=O)O:

{"bond": "C-N", "radicals_formed": "[NH2] + O=[C]c1c(F)cccc1C(=O)O", "bond_dissociation_enthalpy_kcal_per_mol": 94.9}
{"bond": "C-C", "radicals_formed": "N[C]=O + O=C(O)c1[c]c(F)ccc1", "bond_dissociation_enthalpy_kcal_per_mol": 98.3}
{"bond": "C-F", "radicals_formed": "NC(=O)c1[c]cccc1C(=O)O + [F]", "bond_dissociation_enthalpy_kcal_per_mol": 122.7}
{"bond": "C-C", "radicals_formed": "NC(=O)c1[c]cccc1F + O=[C]O", "bond_dissociation_enthalpy_kcal_per_mol": 102.9}
{"bond": "C-O", "radicals_formed": "NC(=O)c1c(F)cccc1[C]=O + [OH]", "bond_dissociation_enthalpy_kcal_per_mol": 110.3}
{"bond": "N-H", "radicals_formed": "[NH]C(=O)c1c(F)cccc1C(=O)O + [H]", "bond_dissociation_enthalpy_kcal_per_mol": 112.8}
{"bond": "C-H", "radicals_formed": "NC(=O)c1c(F)[c]ccc1C(=O)O + [H]", "bond_dissociation_enthalpy_kcal_per_mol": 115.7}
{"bond": "C-H", "radicals_formed": "NC(=O)c1c(F)c[c]cc1C(=O)O + [H]", "bond_dissociation_enthalpy_kcal_per_mol": 113.5}
{"bond": "C-H", "radicals_formed": "NC(=O)c1c(C(=O)O)[c]ccc1F + [H]", "bond_dissociation_enthalpy_kcal_per_mol": 115.5}
{"bond": "O-H", "radicals_formed": "NC(=O)c1c(F)cccc1C([O])=O + [H]", "bond_dissociation_enthalpy_kcal_per_mol": 110.8}